Tautomers, calculated (isolated molecules, 298.15 K, from a machine-learned potential, ±3 kJ/mol)

tautomer A,tautomer B,ΔH (A to B) (kJ/mol),ΔG (A to B) (kJ/mol),B at equilibrium (%)
O=C(OC=[N+]([O-])O)c1cccc(Br)c1,O=C(OC[N+](=O)[O-])c1cccc(Br)c1,-66.5,-63.6,>99
O=C(OC=[N+]([O-])O)c1cccc(C2CC2)c1,O=C(OC[N+](=O)[O-])c1cccc(C2CC2)c1,-70.8,-66.7,>99
O=C(OC=[N+]([O-])O)c1cccc(CO)c1,O=C(OC[N+](=O)[O-])c1cccc(CO)c1,-66.4,-63.4,>99
O=C(OC=[N+]([O-])O)C1=CC=CC(=S)C1,O=C(OC[N+](=O)[O-])c1cccc(S)c1,-169.8,-166.3,>99
O=C(OC[N+](=O)[O-])C1=CC=CC(=S)C1,O=C(OC[N+](=O)[O-])c1cccc(S)c1,-103.6,-103.2,>99
O=C(OC=[N+]([O-])O)c1cccc(S)c1,O=C(OC[N+](=O)[O-])c1cccc(S)c1,-67.5,-63.5,>99
O=C(OC=[N+]([O-])O)c1ccccc1,O=C(OC[N+](=O)[O-])c1ccccc1,-66.2,-63.2,>99
O=C1C=CC=C(C(=O)OCc2ccccc2)C1,O=C(OCc1ccccc1)c1cccc(O)c1,-75.8,-72.4,>99